Computed conformers (gas phase, atoms numbered as in the SMILES, hydrogens last, from a machine-learned potential, ±0.1 kcal/mol)

C=C[C@@H](C[C@H](C=C)[N+](=O)[O-])c1ccc(F)cc1:

| conformer | shape | relative energy (kcal/mol) |
| --- | --- | --- |
| 1 | C1-C2-C3-C4 -3°; C2-C3-C4-C5 -176°; C3-C4-C5-C6 -180°; C4-C5-C6-C7 121°; C4-C5-N8-O9 58° | 0.00 |
| 2 | C1-C2-C3-C4 114°; C2-C3-C4-C5 -178°; C3-C4-C5-C6 179°; C4-C5-C6-C7 121°; C4-C5-N8-O9 -118° | 0.37 |
| 3 | C1-C2-C3-C4 -3°; C2-C3-C4-C5 -178°; C3-C4-C5-C6 -179°; C4-C5-C6-C7 1°; C4-C5-N8-O9 42° | 1.28 |
| 4 | C1-C2-C3-C4 116°; C2-C3-C4-C5 -68°; C3-C4-C5-C6 -171°; C4-C5-C6-C7 122°; C4-C5-N8-O9 49° | 2.22 |
| 5 | C1-C2-C3-C4 3°; C2-C3-C4-C5 72°; C3-C4-C5-C6 -155°; C4-C5-C6-C7 125°; C4-C5-N8-O9 -138° | 2.71 |

C=C[C@H](C[C@H](C=C)[N+](=O)[O-])c1ccc(F)cc1:

| conformer | shape | relative energy (kcal/mol) |
| --- | --- | --- |
| 1 | C1-C2-C3-C4 -109°; C2-C3-C4-C5 64°; C3-C4-C5-C6 180°; C4-C5-C6-C7 121°; C4-C5-N8-O9 58° | 0.00 |
| 2 | C1-C2-C3-C4 -113°; C2-C3-C4-C5 180°; C3-C4-C5-C6 -65°; C4-C5-C6-C7 121°; C4-C5-N8-O9 73° | 0.21 |
| 3 | C1-C2-C3-C4 11°; C2-C3-C4-C5 70°; C3-C4-C5-C6 -179°; C4-C5-C6-C7 123°; C4-C5-N8-O9 58° | 0.54 |
| 4 | C1-C2-C3-C4 -110°; C2-C3-C4-C5 63°; C3-C4-C5-C6 -179°; C4-C5-C6-C7 0°; C4-C5-N8-O9 37° | 1.12 |
| 5 | C1-C2-C3-C4 131°; C2-C3-C4-C5 169°; C3-C4-C5-C6 -164°; C4-C5-C6-C7 122°; C4-C5-N8-O9 57° | 1.50 |